Heats of reaction (computed, gas phase, 298.15 K, from a machine-learned potential, ±0.03 eV):

reaction: type | ΔH (eV) | Gibbs energy of reaction (eV) | log10 K
COc1ccncc1C + ClCl (chlorine) = COc1cc(Cl)ncc1C + Cl (hydrogen chloride): chlorination of the aromatic ring | -1.352 | -1.330 | 22.5
COc1ccncc1C(=O)O + C (methane) = COc1ccncc1C + O=CO (formic acid): exchange of groups with methane | 0.221 | 0.120 | -2.0
COc1ccncc1C(C)=O + ClCl (chlorine) = CC(=O)c1cnccc1OCCl + Cl (hydrogen chloride): chlorination of a saturated carbon | -1.243 | -1.212 | 20.5
COc1ccncc1C(C)C + ClCl (chlorine) = CC(C)c1cnccc1OCCl + Cl (hydrogen chloride): chlorination of a saturated carbon | -1.206 | -1.194 | 20.2
COc1ccncc1C1CC1 + ClCl (chlorine) = COc1ccncc1C1CC1Cl + Cl (hydrogen chloride): chlorination of a saturated carbon | -1.241 | -1.217 | 20.6
COc1ccncc1C=O + CO (methanol) = COc1ccncc1C(O)OC: addition of methanol to the carbonyl group | -0.418 | 0.148 | -2.5
COc1ccncc1CO + C (methane) = CO (methanol) + COc1ccncc1C: exchange of groups with methane | 0.201 | 0.100 | -1.7
COc1ccncc1F + ClCl (chlorine) = Fc1cnccc1OCCl + Cl (hydrogen chloride): chlorination of a saturated carbon | -1.255 | -1.229 | 20.8
COc1ccncc1N + ClCl (chlorine) = COc1c(N)cncc1Cl + Cl (hydrogen chloride): chlorination of the aromatic ring | -1.093 | -1.086 | 18.4
COc1ccncc1N(C)C + O[N+](=O)[O-] (nitric acid) = COc1cc([N+](=O)[O-])ncc1N(C)C + O (water): nitration of the aromatic ring with nitric acid | -1.336 | -1.281 | 21.7
COc1ccncc1OC + ClCl (chlorine) = COc1ccncc1OCCl + Cl (hydrogen chloride): chlorination of a saturated carbon | -1.317 | -1.300 | 22.0
COc1ccncc1S(C)(=O)=O + ClCl (chlorine) = COc1cc(Cl)ncc1S(C)(=O)=O + Cl (hydrogen chloride): chlorination of the aromatic ring | -1.321 | -1.297 | 21.9